Tautomers, calculated (isolated molecules, 298.15 K, machine-learned potential, ±1.5 kJ/mol)

tautomer A	tautomer B	ΔH (A to B) (kJ/mol)	ΔG (A to B) (kJ/mol)
C=CCC(N)C=C(O)OC	C=CCC(N)CC(=O)OC	-95	-99
C=CCC(N)COC(=C)O	C=CCC(N)COC(C)=O	-114	-117
C=CCC(N)=[N+]([O-])O	C=CCC(N)[N+](=O)[O-]	-42	-41
CC(O)=C(N)CCN	CC(=O)C(N)CCN	-25	-28
C=C(O)C(N)CCN	CC(=O)C(N)CCN	-41	-48
CC(O)C(=N)CCN	CC(=O)C(N)CCN	-20	-25
CC(O)C(N)=CCN	CC(=O)C(N)CCN	-33	-35